Conformers, computed (isolated molecules, atoms numbered as in the SMILES, hydrogens last, from a machine-learned potential, ±0.1 kcal/mol):

**CO[C@](O)([SiH3])CC#N**

conformer,shape,relative energy (kcal/mol)
1,C1-O2-C3-O4 63°; O2-C3-O4-H12 61°; O2-C3-C6-C7 -66°,0.00
2,C1-O2-C3-O4 -64°; O2-C3-O4-H12 -62°; O2-C3-C6-C7 54°,0.85
3,C1-O2-C3-O4 66°; O2-C3-O4-H12 61°; O2-C3-C6-C7 -173°,1.54
4,C1-O2-C3-O4 -60°; O2-C3-O4-H12 -66°; O2-C3-C6-C7 170°,2.01
5,C1-O2-C3-O4 69°; O2-C3-O4-H12 -84°; O2-C3-C6-C7 67°,2.36

17
CO[C@](O)([SiH3])CC#N conformer 1, 0.00 kcal/mol
C -0.264 2.101 0.288
O -0.448 0.955 -0.528
C -0.047 -0.258 0.062
O -0.807 -0.557 1.209
Si 1.778 -0.303 0.657
C -0.279 -1.303 -1.039
C -1.710 -1.426 -1.313
N -2.856 -1.516 -1.438
H 0.798 2.335 0.401
H -0.753 2.923 -0.223
H -0.711 1.961 1.271
H -1.733 -0.644 0.946
H 2.628 0.244 -0.418
H 1.940 0.482 1.890
H 2.128 -1.714 0.898
H 0.242 -1.003 -1.946
H 0.094 -2.274 -0.717

17
CO[C@](O)([SiH3])CC#N conformer 2, 0.85 kcal/mol
C 1.822 1.093 -0.202
O 0.688 0.782 0.601
C -0.412 0.227 -0.074
O -0.958 1.134 -1.020
Si -1.676 -0.150 1.310
C -0.044 -0.985 -0.938
C 0.661 -2.014 -0.177
N 1.216 -2.821 0.435
H 1.532 1.642 -1.097
H 2.464 1.715 0.412
H 2.366 0.189 -0.478
H -1.268 1.907 -0.540
H -1.056 -0.886 2.421
H -2.177 1.165 1.756
H -2.782 -0.930 0.721
H -0.955 -1.408 -1.357
H 0.578 -0.661 -1.772

17
CO[C@](O)([SiH3])CC#N conformer 3, 1.54 kcal/mol
C -0.079 0.260 -2.266
O 0.495 -0.488 -1.204
C -0.083 -0.254 0.062
O -1.414 -0.713 0.111
Si -0.171 1.598 0.571
C 0.824 -1.081 0.984
C 0.341 -1.155 2.360
N -0.033 -1.220 3.452
H 0.188 1.317 -2.192
H -1.164 0.159 -2.275
H 0.334 -0.144 -3.184
H -1.418 -1.662 -0.058
H -0.436 1.668 2.016
H -1.237 2.271 -0.186
H 1.138 2.204 0.261
H 0.884 -2.091 0.571
H 1.832 -0.669 0.976

17
CO[C@](O)([SiH3])CC#N conformer 4, 2.01 kcal/mol
C -2.183 -0.598 0.301
O -1.260 0.128 -0.505
C 0.039 0.282 0.024
O 0.019 0.965 1.263
Si 0.940 1.294 -1.329
C 0.659 -1.084 0.342
C 2.078 -0.997 0.676
N 3.206 -0.930 0.918
H -2.152 -0.258 1.335
H -1.988 -1.671 0.260
H -3.165 -0.404 -0.117
H -0.284 1.864 1.110
H 2.328 1.555 -0.919
H 0.191 2.561 -1.427
H 0.899 0.559 -2.605
H 0.135 -1.523 1.192
H 0.537 -1.741 -0.519

**C=C/C(CCC(C)=O)=N/C**

conformer,shape,relative energy (kcal/mol)
1,C1-C2-C3-C4 -3°; C2-C3-C4-C5 -83°; C3-C4-C5-C6 179°; C4-C5-C6-C7 177°,0.00
2,C1-C2-C3-C4 2°; C2-C3-C4-C5 83°; C3-C4-C5-C6 -179°; C4-C5-C6-C7 176°,0.02
3,C1-C2-C3-C4 7°; C2-C3-C4-C5 72°; C3-C4-C5-C6 61°; C4-C5-C6-C7 -113°,0.79
4,C1-C2-C3-C4 -1°; C2-C3-C4-C5 -95°; C3-C4-C5-C6 97°; C4-C5-C6-C7 -159°,1.03
5,C1-C2-C3-C4 -1°; C2-C3-C4-C5 -85°; C3-C4-C5-C6 180°; C4-C5-C6-C7 -90°,1.31

**C=C/C(CCC(C)=O)=N\C**

conformer,shape,relative energy (kcal/mol)
1,C1-C2-C3-C4 1°; C2-C3-C4-C5 -179°; C3-C4-C5-C6 68°; C4-C5-C6-C7 -148°,0.00
2,C1-C2-C3-C4 0°; C2-C3-C4-C5 -180°; C3-C4-C5-C6 180°; C4-C5-C6-C7 -180°,1.29
3,C1-C2-C3-C4 -6°; C2-C3-C4-C5 -80°; C3-C4-C5-C6 172°; C4-C5-C6-C7 167°,2.53

**N#C[C@](N)(Cc1ccc(Cl)cc1)[C@@H]1CO1**

conformer,shape,relative energy (kcal/mol)
1,C2-C3-N4-H16 -59°; C2-C3-C5-C6 66°; C3-C5-C6-C7 -86°; C2-C3-C13-C14 18°,0.00
2,C2-C3-N4-H16 -57°; C2-C3-C5-C6 -63°; C3-C5-C6-C7 -95°; C2-C3-C13-C14 18°,0.45
3,C2-C3-N4-H16 -68°; C2-C3-C5-C6 68°; C3-C5-C6-C7 -83°; C2-C3-C13-C14 -91°,1.03
4,C2-C3-N4-H16 169°; C2-C3-C5-C6 -64°; C3-C5-C6-C7 84°; C2-C3-C13-C14 -99°,1.66
5,C2-C3-N4-H16 66°; C2-C3-C5-C6 -169°; C3-C5-C6-C7 -78°; C2-C3-C13-C14 20°,2.00